Conformers, calculated (isolated molecules, atoms numbered as in the SMILES, hydrogens last, ±0.1 kcal/mol)

**CP(C)[C@@H]1C[C@H](OC[C@@H]2CCc3ncnnc3C2)N1**

conformer: shape, energy above the lowest (kcal/mol)
- 1: C1-P2-C4-C5 159°; C5-C6-O7-C8 -174°; C6-O7-C8-C9 162°; O7-C8-C9-C10 -56°, 0.00
- 2: C1-P2-C4-C5 163°; C5-C6-O7-C8 -58°; C6-O7-C8-C9 -98°; O7-C8-C9-C10 -60°, 1.02
- 3: C1-P2-C4-C5 43°; C5-C6-O7-C8 -172°; C6-O7-C8-C9 168°; O7-C8-C9-C10 -53°, 1.09
- 4: C1-P2-C4-C5 41°; C5-C6-O7-C8 -169°; C6-O7-C8-C9 174°; O7-C8-C9-C10 59°, 1.60
- 5: C1-P2-C4-C5 41°; C5-C6-O7-C8 -51°; C6-O7-C8-C9 -140°; O7-C8-C9-C10 -177°, 1.83

**CP(C)[C@@H]1C[C@H](OC[C@H]2CCc3ncnnc3C2)N1**

- 1: C1-P2-C4-C5 160°; C5-C6-O7-C8 -170°; C6-O7-C8-C9 170°; O7-C8-C9-C10 178°, 0.00
- 2: C1-P2-C4-C5 62°; C5-C6-O7-C8 -59°; C6-O7-C8-C9 -96°; O7-C8-C9-C10 -177°, 0.62
- 3: C1-P2-C4-C5 -63°; C5-C6-O7-C8 -171°; C6-O7-C8-C9 -177°; O7-C8-C9-C10 63°, 1.10
- 4: C1-P2-C4-C5 -60°; C5-C6-O7-C8 -58°; C6-O7-C8-C9 -180°; O7-C8-C9-C10 -60°, 1.29
- 5: C1-P2-C4-C5 40°; C5-C6-O7-C8 178°; C6-O7-C8-C9 80°; O7-C8-C9-C10 55°, 1.37

**N#CCCc1ccc(N)cc1**

- 1: C2-C3-C4-C5 180°; C3-C4-C5-C6 89°; C7-C8-N9-H18 156°, 0.00
- 2: C2-C3-C4-C5 65°; C3-C4-C5-C6 89°; C7-C8-N9-H18 -157°, 0.01
- 3: C2-C3-C4-C5 -65°; C3-C4-C5-C6 -92°; C7-C8-N9-H18 -27°, 0.12

**N[C@@H](OC(F)(F)F)C(=O)NCc1ccc(F)cc1**

- 1: H19-N1-C2-O3 70°; N1-C2-O3-C4 -99°; C2-O3-C4-F5 56°; N1-C2-C8-O9 -162°; C2-C8-N10-C11 172°, 0.00
- 2: H19-N1-C2-O3 63°; N1-C2-O3-C4 -146°; C2-O3-C4-F5 66°; N1-C2-C8-O9 83°; C2-C8-N10-C11 175°, 0.78
- 3: H19-N1-C2-O3 70°; N1-C2-O3-C4 -98°; C2-O3-C4-F5 176°; N1-C2-C8-O9 -161°; C2-C8-N10-C11 176°, 1.04
- 4: H19-N1-C2-O3 55°; N1-C2-O3-C4 -164°; C2-O3-C4-F5 173°; N1-C2-C8-O9 -52°; C2-C8-N10-C11 -178°, 1.07
- 5: H19-N1-C2-O3 -72°; N1-C2-O3-C4 -98°; C2-O3-C4-F5 176°; N1-C2-C8-O9 48°; C2-C8-N10-C11 179°, 1.44

**COP(OC)OCCC#N**

- 1: C1-O2-P3-O4 -168°; O2-P3-O4-C5 72°; O2-P3-O6-C7 50°; P3-O6-C7-C8 -143°; O6-C7-C8-C9 65°, 0.00
- 2: C1-O2-P3-O4 72°; O2-P3-O4-C5 -172°; O2-P3-O6-C7 -47°; P3-O6-C7-C8 102°; O6-C7-C8-C9 177°, 0.85
- 3: C1-O2-P3-O4 178°; O2-P3-O4-C5 -43°; O2-P3-O6-C7 -169°; P3-O6-C7-C8 -94°; O6-C7-C8-C9 -176°, 1.35
- 4: C1-O2-P3-O4 -74°; O2-P3-O4-C5 171°; O2-P3-O6-C7 45°; P3-O6-C7-C8 162°; O6-C7-C8-C9 179°, 1.47
- 5: C1-O2-P3-O4 -90°; O2-P3-O4-C5 -51°; O2-P3-O6-C7 -72°; P3-O6-C7-C8 -166°; O6-C7-C8-C9 -179°, 1.58

**O=[N+]([O-])CNS(=O)(=O)CF**

- 1: O1-N2-C4-N5 13°; N2-C4-N5-S6 92°; C4-N5-S6-O7 45°; N5-S6-C9-F10 65°, 0.00
- 2: O1-N2-C4-N5 -8°; N2-C4-N5-S6 90°; C4-N5-S6-O7 21°; N5-S6-C9-F10 -59°, 0.32
- 3: O1-N2-C4-N5 -168°; N2-C4-N5-S6 79°; C4-N5-S6-O7 -144°; N5-S6-C9-F10 -59°, 1.15
- 4: O1-N2-C4-N5 -175°; N2-C4-N5-S6 -94°; C4-N5-S6-O7 -24°; N5-S6-C9-F10 175°, 2.40